Calculated conformers (isolated molecules, atoms numbered as in the SMILES, hydrogens last, machine-learned potential, ±0.4 kJ/mol)

**c1cc([C@H]2CO2)sc1C1CC1**

conformer	shape	relative energy (kJ/mol)
1	C2-C3-C4-C5 -59°; S7-C8-C9-C10 -152°	0.00
2	C2-C3-C4-C5 -58°; S7-C8-C9-C10 -159°	1.89
3	C2-C3-C4-C5 20°; S7-C8-C9-C10 -147°	3.33
4	C2-C3-C4-C5 21°; S7-C8-C9-C10 159°	3.33

**c1ccc(-c2ccc(-c3ccco3)s2)cc1**

conformer	shape	relative energy (kJ/mol)
1	C3-C4-C5-C6 -155°; C7-C8-C9-C10 -180°	0.00
2	C3-C4-C5-C6 -180°; C7-C8-C9-C10 -180°	0.99
3	C3-C4-C5-C6 -180°; C7-C8-C9-C10 0°	2.53

**c1ccc(-c2ccc(C3CC3)s2)cc1**

conformer	shape	relative energy (kJ/mol)
1	C3-C4-C5-C6 -27°; C7-C8-C9-C10 -31°	0.00
2	C3-C4-C5-C6 154°; C7-C8-C9-C10 27°	1.60

**c1ccc(Cc2ccc(C3CCC3)s2)cc1**

conformer	shape	relative energy (kJ/mol)
1	C3-C4-C5-C6 -42°; C4-C5-C6-C7 108°; C8-C9-C10-C11 -131°	0.00
2	C3-C4-C5-C6 -91°; C4-C5-C6-C7 3°; C8-C9-C10-C11 -122°	0.18
3	C3-C4-C5-C6 57°; C4-C5-C6-C7 -119°; C8-C9-C10-C11 112°	1.79
4	C3-C4-C5-C6 -127°; C4-C5-C6-C7 -123°; C8-C9-C10-C11 -116°	1.88
5	C3-C4-C5-C6 -105°; C4-C5-C6-C7 68°; C8-C9-C10-C11 -126°	3.49

**c1ccc(Oc2ccc(-c3ccco3)s2)cc1**

conformer	shape	relative energy (kJ/mol)
1	C3-C4-O5-C6 -12°; C4-O5-C6-C7 106°; C8-C9-C10-C11 -172°	0.00
2	C3-C4-O5-C6 106°; C4-O5-C6-C7 -8°; C8-C9-C10-C11 -180°	4.19

**c1ccc(Oc2ccc(-c3ccncc3)s2)cc1**

conformer	shape	relative energy (kJ/mol)
1	C3-C4-O5-C6 17°; C4-O5-C6-C7 -111°; C8-C9-C10-C11 -22°	0.00
2	C3-C4-O5-C6 -165°; C4-O5-C6-C7 -112°; C8-C9-C10-C11 -15°	0.07
3	C3-C4-O5-C6 -164°; C4-O5-C6-C7 -114°; C8-C9-C10-C11 18°	0.08
4	C3-C4-O5-C6 169°; C4-O5-C6-C7 105°; C8-C9-C10-C11 -24°	0.11
5	C3-C4-O5-C6 -98°; C4-O5-C6-C7 10°; C8-C9-C10-C11 -158°	3.26